## Effects of one substituent (computed, isolated molecules, 298.15 K, from a machine-learned potential, ±2 kJ/mol)

### Bond dissociation enthalpy

substituent: molecule | product | bond dissociation enthalpy (kJ/mol)
- bromo: NC(Br)C(=O)OCBr | N[C](Br)C(=O)OCBr + [H] | 355.5
- cyano: N#CCOC(=O)C(N)Br | N#CCOC(=O)[C](N)Br + [H] | 356.4
- hydroxy: NC(Br)C(=O)OCO | N[C](Br)C(=O)OCO + [H] | 358.0
- acetyl: CC(=O)COC(=O)C(N)Br | CC(=O)COC(=O)[C](N)Br + [H] | 359.4
- acetamido: CC(=O)NCOC(=O)C(N)Br | CC(=O)NCOC(=O)[C](N)Br + [H] | 360.3
- phenyl: NC(Br)C(=O)OCc1ccccc1 | N[C](Br)C(=O)OCc1ccccc1 + [H] | 360.7
- methoxy: COCOC(=O)C(N)Br | COCOC(=O)[C](N)Br + [H] | 361.9
- amino: NCOC(=O)C(N)Br | NCOC(=O)[C](N)Br + [H] | 362.0
- dimethylamino: CN(C)COC(=O)C(N)Br | CN(C)COC(=O)[C](N)Br + [H] | 362.2
- methylthio: CSCOC(=O)C(N)Br | CSCOC(=O)[C](N)Br + [H] | 362.2
- methoxycarbonyl: COC(=O)COC(=O)C(N)Br | COC(=O)COC(=O)[C](N)Br + [H] | 364.5
- aminomethyl: NCCOC(=O)C(N)Br | NCCOC(=O)[C](N)Br + [H] | 369.1

substituent: molecule | product | bond dissociation enthalpy (kJ/mol)
- H: CC(C(=O)O)S(C)(=O)=O | CC(C([O])=O)S(C)(=O)=O + [H] | 465.5
- methoxycarbonyl: COC(=O)CC(C(=O)O)S(C)(=O)=O | COC(=O)CC(C([O])=O)S(C)(=O)=O + [H] | 466.0
- cyanomethyl: CS(=O)(=O)C(CCC#N)C(=O)O | CS(=O)(=O)C(CCC#N)C([O])=O + [H] | 466.7
- 4-methylphenyl: Cc1ccc(CC(C(=O)O)S(C)(=O)=O)cc1 | Cc1ccc(CC(C([O])=O)S(C)(=O)=O)cc1 + [H] | 467.2
- methylsulfonyl: CS(=O)(=O)CC(C(=O)O)S(C)(=O)=O | CS(=O)(=O)CC(C([O])=O)S(C)(=O)=O + [H] | 470.4
- cyano: CS(=O)(=O)C(CC#N)C(=O)O | CS(=O)(=O)C(CC#N)C([O])=O + [H] | 470.9

### Deprotonation enthalpy

substituent: molecule | product | deprotonation enthalpy (kJ/mol)
- nitro: CON1CCC([N+](=O)[O-])C1 | CON1CC[C-]([N+](=O)[O-])C1 | 1475.5
- formyl: CON1CCC(C=O)C1 | CON1CC[C-](C=O)C1 | 1510.7
- acetyl: CON1CCC(C(C)=O)C1 | CON1CC[C-](C(C)=O)C1 | 1523.6
- carboxy: CON1CCC(C(=O)O)C1 | CON1CC[C-](C(=O)O)C1 | 1528.4
- methylsulfonyl: CON1CCC(S(C)(=O)=O)C1 | CON1CC[C-](S(C)(=O)=O)C1 | 1532.4
- methoxycarbonyl: COC(=O)C1CCN(OC)C1 | COC(=O)[C-]1CCN(OC)C1 | 1540.5
- cyano: CON1CCC(C#N)C1 | CON1CC[C-](C#N)C1 | 1554.5
- carbamoyl: CON1CCC(C(N)=O)C1 | CON1CC[C-](C(N)=O)C1 | 1558.6